Geometry, calculated (gas phase, Å, at the energy minimum)

20
C8H9F2N
H -0.11 3.22 1.27
F 1.87 1.06 -1.23
H -0.08 2.51 -0.35
C -0.25 -0.14 0.47
F 2.74 -0.43 0.11
C 0.18 1.07 1.25
H 2.27 -0.80 -1.78
H 0.53 -2.30 -2.02
N -2.03 -1.75 0.09
H 1.26 1.14 1.28
H -0.16 0.95 2.28
H -1.73 -3.14 -1.40
C 1.87 -0.26 -0.92
C -1.29 -2.29 -0.88
H -1.50 2.32 0.67
H -2.12 -0.28 1.52
C -1.50 -0.70 0.73
C 0.50 -0.73 -0.55
C -0.41 2.36 0.68
C -0.03 -1.82 -1.23
SMILES: CCc1cnccc1C(F)F

15
C6H6ClNO
C 0.04 0.88 2.31
O 0.78 -0.81 -1.32
C -0.21 -0.82 -2.34
C -0.77 0.37 0.12
N 1.22 0.30 2.06
C -0.98 0.93 1.38
H -1.56 0.40 -0.62
H -1.10 -1.36 -2.01
C 1.41 -0.23 0.87
H -0.08 1.30 3.30
H 0.24 -1.33 -3.18
H -1.92 1.40 1.63
H -0.48 0.19 -2.62
Cl 2.94 -0.97 0.56
C 0.45 -0.23 -0.15
SMILES: COc1cccnc1Cl

17
C5H8N2O2
O 2.04 -0.81 1.62
O -2.03 -1.12 -1.14
H -1.55 -0.59 1.55
C -1.22 0.13 0.81
H 0.85 -1.26 -2.57
H 0.20 1.60 1.58
N 0.08 -0.23 -1.08
H -1.95 0.93 0.77
C 0.21 0.65 1.05
H 0.49 -0.58 2.87
C -1.15 -0.51 -0.56
H -0.60 -0.59 -2.87
C 0.98 -0.32 1.91
C 0.81 0.78 -0.35
H 0.64 1.77 -0.79
N 0.32 -0.41 -2.45
H 1.87 0.56 -0.35
SMILES: NN1C[C@H](C=O)CC1=O

13
C4H7ClO
C 1.29 1.29 -0.05
H 0.69 2.09 -0.49
H 1.28 -0.86 0.09
O -0.93 -2.42 -0.57
H -0.72 -0.01 1.35
C 0.66 -0.07 -0.33
H 0.61 -0.25 -1.40
H 1.37 1.48 1.02
C -0.73 -0.16 0.26
H -1.40 0.61 -0.14
H 2.29 1.36 -0.48
C -1.38 -1.49 0.01
Cl -3.03 -1.57 0.72
SMILES: CCCC(=O)Cl

30
C12H13NO4
N 2.68 0.23 3.70
C 0.96 1.47 0.64
C -0.05 0.32 -1.35
C -2.60 -0.09 -1.04
H -0.38 1.34 -1.54
H -3.37 -0.78 -1.39
C 1.63 1.47 1.86
C 0.65 0.28 -0.02
C 1.98 0.25 2.41
C -2.66 0.04 0.48
O -0.04 -0.52 -3.55
C 0.85 -0.12 -2.51
H -2.43 -0.90 0.97
H 1.48 0.67 -2.89
H 1.46 -0.98 -2.22
H 1.87 2.38 2.38
C -1.25 -0.60 -1.53
H -3.66 0.34 0.80
H 1.99 -1.88 2.25
H -1.96 0.79 0.85
H -2.80 0.87 -1.51
H -1.05 -1.58 -1.07
C 1.04 -0.93 0.57
H 0.82 -1.86 0.07
O 2.93 1.30 4.23
O 2.96 -0.87 4.17
C 1.70 -0.96 1.78
H 0.67 2.42 0.20
O -2.16 -1.24 -3.71
C -1.26 -0.84 -3.03
SMILES: CC[C@H]1C(=O)OC[C@@H]1c1ccc([N+](=O)[O-])cc1

26
C8H16O2
H -1.11 -2.06 1.92
O 1.07 -0.30 0.30
O 1.10 0.50 -2.86
C -2.64 -0.19 0.62
C 2.00 0.58 -1.75
C 1.97 -0.54 -0.75
H -1.14 2.09 0.75
H 2.95 -0.63 -0.29
H 2.95 1.18 -3.65
H -0.50 -1.39 -0.47
C -1.19 -0.05 1.09
H 2.09 1.58 -1.33
H -1.57 -0.80 3.08
H 2.81 -0.63 -3.40
C 2.50 0.36 -3.11
H -3.32 0.04 1.44
H -2.86 0.48 -0.20
H 1.73 -1.47 -1.27
C -0.93 1.38 1.55
H 0.11 -0.96 2.56
H -0.49 0.33 -0.91
C -0.92 -1.03 2.23
H 0.11 1.50 1.85
C -0.29 -0.38 -0.10
H -1.57 1.62 2.39
H -2.85 -1.21 0.29
SMILES: CC(C)(C)COC[C@H]1CO1